**Computed reaction enthalpies from bond strengths (gas phase, 298.15 K, bond dissociation enthalpies in kJ/mol, machine-learned potential, ±2 kJ/mol)**

C#Cc1ccc(CN)cn1 + ClCl → C#Cc1ccc(C(N)Cl)cn1 + Cl
Broken: C-H in C#Cc1ccc(CN)cn1 328.7, Cl-Cl in ClCl 242.0
Formed: C-Cl in C#Cc1ccc(C(N)Cl)cn1 279.2, H-Cl in Cl 431.1
ΔH = 570.7 - 710.3 = -139.6 kJ/mol